Bonds broken and formed (calculated, gas phase, 298.15 K, bond dissociation enthalpies in kcal/mol, machine-learned potential, ±0.5 kcal/mol):

COC(CCl)OC + F -> COC(CF)OC + Cl; broken C-Cl in COC(CCl)OC 84.3, F-H in F 136.3; formed C-F in COC(CF)OC 111.7, Cl-H in Cl 103.0; ΔH 220.6 - 214.7 = 5.9 kcal/mol

CCC1C=CCC1 + O -> CCC1C=C(O)CC1 + [H][H]; broken C-H in CCC1C=CCC1 113.5, O-H in O 118.6; formed C-O in CCC1C=C(O)CC1 113.7, H-H in [H][H] 104.1; ΔH 232.1 - 217.8 = 14.3 kcal/mol

Brc1ccn[nH]1 + O -> Oc1cc(Br)[nH]n1 + [H][H]; broken C-H in Brc1ccn[nH]1 117.2, O-H in O 118.6; formed C-O in Oc1cc(Br)[nH]n1 117.4, H-H in [H][H] 104.1; ΔH 235.8 - 221.5 = 14.3 kcal/mol

C=CCOP(=O)(O)OC + S -> C=CS + COP(=O)(O)OC; broken C-C in C=CCOP(=O)(O)OC 100.6, S-H in S 90.9; formed C-S in C=CS 86.2, C-H in COP(=O)(O)OC 100.1; ΔH 191.5 - 186.3 = 5.2 kcal/mol